Vibrations of CC[C@@H]1CCC[C@@H](C)O1, C8H16O (computed, gas phase, harmonic)

Vibrational wavenumbers, cm⁻¹: 78, 122, 164, 220, 226, 247, 294, 311, 371, 416, 476, 500, 521, 642, 763, 811, 844, 868, 882, 922, 953, 985, 1003, 1016, 1064, 1081, 1085, 1123, 1160, 1171, 1196, 1231, 1243, 1297, 1300, 1324, 1342, 1371, 1380, 1386, 1398, 1405, 1412, 1417, 1423, 1478, 1487, 1492, 1496, 1502, 1506, 1508, 1514, 2974, 3026, 3032, 3035, 3039, 3040, 3043, 3049, 3076, 3078, 3082, 3090, 3113, 3123, 3125, 3129
Zero-point energy: 6.291 eV
Entropy at 298.15 K (vibrations below 60 cm^-1 counted as 60): 393.5 J/(mol K)
Rotational constants (GHz): 2.044, 1.472, 1.015